Computed conformers (gas phase, atoms numbered as in the SMILES, hydrogens last, ±0.004 eV):

C#CCC[C@H](C(=O)O)C(C)C

conformer: shape | relative energy (eV)
1: C2-C3-C4-C5 -62°; C3-C4-C5-C6 -69°; C4-C5-C6-O7 -16°; C5-C6-O8-H18 179°; C4-C5-C9-C10 56° | 0.000
2: C2-C3-C4-C5 -175°; C3-C4-C5-C6 -56°; C4-C5-C6-O7 -63°; C5-C6-O8-H18 -180°; C4-C5-C9-C10 179° | 0.034
3: C2-C3-C4-C5 -178°; C3-C4-C5-C6 -68°; C4-C5-C6-O7 -22°; C5-C6-O8-H18 178°; C4-C5-C9-C10 55° | 0.036
4: C2-C3-C4-C5 -180°; C3-C4-C5-C6 67°; C4-C5-C6-O7 -91°; C5-C6-O8-H18 -177°; C4-C5-C9-C10 -52° | 0.037
5: C2-C3-C4-C5 55°; C3-C4-C5-C6 179°; C4-C5-C6-O7 -46°; C5-C6-O8-H18 179°; C4-C5-C9-C10 54° | 0.040

OCCOc1ccccc1

1: H11-O1-C2-C3 54°; O1-C2-C3-O4 -62°; C2-C3-O4-C5 175°; C3-O4-C5-C6 4° | 0.000
2: H11-O1-C2-C3 51°; O1-C2-C3-O4 -60°; C2-C3-O4-C5 -82°; C3-O4-C5-C6 179° | 0.067
3: H11-O1-C2-C3 179°; O1-C2-C3-O4 -180°; C2-C3-O4-C5 -180°; C3-O4-C5-C6 0° | 0.095
4: H11-O1-C2-C3 -66°; O1-C2-C3-O4 66°; C2-C3-O4-C5 -109°; C3-O4-C5-C6 24° | 0.096